## Isomers (calculated, isolated molecules, 298.15 K)

### C12H18 (±0.01 eV)

{"isomer": "C=C(/C=C/C1CCC1)C1CCC1", "enthalpy_above_the_lowest_of_these_ev": 0.000}
{"isomer": "C=C(/C=C\\C1CCC1)C1CCC1", "enthalpy_above_the_lowest_of_these_ev": 0.150}

### C11H11BrClN (±0.03 eV)

{"isomer": "N#CC[C@H](Br)CCc1ccc(Cl)cc1", "enthalpy_above_the_lowest_of_these_ev": 0.000}
{"isomer": "C=C[C@H](N/C=C\\Br)c1ccc(Cl)cc1", "enthalpy_above_the_lowest_of_these_ev": 1.272}

### C12H21BN2O3S3 (±0.013 eV)

{"isomer": "COC[C@](C)(C[C@@H]1SCCN1B(O)O)c1ncsc1SC", "enthalpy_above_the_lowest_of_these_ev": 0.000}
{"isomer": "COC[C@](C)(C[C@H]1SCCN1B(O)O)c1ncsc1SC", "enthalpy_above_the_lowest_of_these_ev": 0.066}

### C5H9N3O2 (±0.02 eV)

{"isomer": "C=C(C)NC(=O)NC(N)=O", "enthalpy_above_the_lowest_of_these_ev": 0.000}
{"isomer": "C=CCNC(=O)NC(N)=O", "enthalpy_above_the_lowest_of_these_ev": 0.263}
{"isomer": "NC(=O)NC(=O)NC1CC1", "enthalpy_above_the_lowest_of_these_ev": 0.465}
{"isomer": "N#C[C@H](N)C(=O)OCCN", "enthalpy_above_the_lowest_of_these_ev": 1.704}

### C4H9NO2S2 (±0.018 eV)

{"isomer": "NS(=O)(=O)[C@H]1CCCS1", "enthalpy_above_the_lowest_of_these_ev": 0.000}
{"isomer": "CSCOC(=O)[C@H](N)S", "enthalpy_above_the_lowest_of_these_ev": 0.133}
{"isomer": "C[C@H]1CS[C@@H]1S(N)(=O)=O", "enthalpy_above_the_lowest_of_these_ev": 0.615}
{"isomer": "CSC(=N)CS(C)(=O)=O", "enthalpy_above_the_lowest_of_these_ev": 0.622}
{"isomer": "C[S@](=O)CSC(=O)CN", "enthalpy_above_the_lowest_of_these_ev": 0.897}
{"isomer": "CS(=O)(=O)CC(=S)CN", "enthalpy_above_the_lowest_of_these_ev": 0.970}
{"isomer": "CSC/N=C/S(C)(=O)=O", "enthalpy_above_the_lowest_of_these_ev": 1.340}
{"isomer": "C[S@](=O)[C@H]1N[C@@H]1[S@](C)=O", "enthalpy_above_the_lowest_of_these_ev": 2.722}

### C4H8NO2P (±0.016 eV)

{"isomer": "CC(=O)[P@H]CC(N)=O", "enthalpy_above_the_lowest_of_these_ev": 0.000}
{"isomer": "C=C(C)C[P@H][N+](=O)[O-]", "enthalpy_above_the_lowest_of_these_ev": 3.564}
{"isomer": "C=C(C)[P@H]C[N+](=O)[O-]", "enthalpy_above_the_lowest_of_these_ev": 3.748}

### C10H18S2 (±0.01 eV)

{"isomer": "C1CC[C@H]2CCSCS[C@@H]2CC1", "enthalpy_above_the_lowest_of_these_ev": 0.000}
{"isomer": "C1CC[C@H]2CCSCS[C@H]2CC1", "enthalpy_above_the_lowest_of_these_ev": 0.075}

### C15H14N2O (±0.03 eV)

{"isomer": "Nc1ccc(/C=C/C(=O)Cc2ccncc2)cc1", "enthalpy_above_the_lowest_of_these_ev": 0.000}
{"isomer": "CC(=O)N/C=C/C=C/C=C/c1ccc(C#N)cc1", "enthalpy_above_the_lowest_of_these_ev": 0.415}
{"isomer": "Nc1ccc(/N=C/C=C/Oc2ccccc2)cc1", "enthalpy_above_the_lowest_of_these_ev": 0.762}